## Calculated enthalpies of homolysis (isolated molecules, 298.15 K, ±2 kJ/mol)

### CC(=O)Nc1csc(S(C)(=O)=O)n1

bond,radicals formed,enthalpy of homolysis (kJ/mol)
C-C,methyl radical ([CH3]) + CS(=O)(=O)c1nc(N[C]=O)cs1,377.3
C-N,acetyl radical (C[C]=O) + CS(=O)(=O)c1nc([NH])cs1,356.0
C-N,CC([NH])=O + CS(=O)(=O)c1n[c]cs1,484.9
C-S,CC(=O)Nc1cs[c]n1 + C[S](=O)=O,328.4
C-S,CC(=O)Nc1csc([S](=O)=O)n1 + methyl radical ([CH3]),307.2
C-H,[CH2]C(=O)Nc1csc(S(C)(=O)=O)n1 + hydrogen atom ([H]),409.9
N-H,CC(=O)[N]c1csc(S(C)(=O)=O)n1 + hydrogen atom ([H]),418.3
C-H,CC(=O)Nc1[c]sc(S(C)(=O)=O)n1 + hydrogen atom ([H]),499.6
C-H,[CH2]S(=O)(=O)c1nc(NC(C)=O)cs1 + hydrogen atom ([H]),437.0

### CC(=O)Nc1nc(Br)cs1

bond,radicals formed,enthalpy of homolysis (kJ/mol)
C-C,methyl radical ([CH3]) + O=[C]Nc1nc(Br)cs1,382.1
C-N,acetyl radical (C[C]=O) + [NH]c1nc(Br)cs1,338.2
C-N,CC([NH])=O + Brc1cs[c]n1,476.7
C-Br,CC(=O)Nc1n[c]cs1 + bromine atom ([Br]),344.9
C-H,[CH2]C(=O)Nc1nc(Br)cs1 + hydrogen atom ([H]),409.3
N-H,CC(=O)[N]c1nc(Br)cs1 + hydrogen atom ([H]),397.2
C-H,CC(=O)Nc1nc(Br)[c]s1 + hydrogen atom ([H]),501.5

### CC(=O)Nc1nc(C#N)cs1

bond,radicals formed,enthalpy of homolysis (kJ/mol)
C-C,methyl radical ([CH3]) + N#Cc1csc(N[C]=O)n1,384.8
C-N,acetyl radical (C[C]=O) + N#Cc1csc([NH])n1,352.2
C-N,CC([NH])=O + N#Cc1cs[c]n1,480.1
C-C,CC(=O)Nc1n[c]cs1 + [C]#N,560.3
C-H,[CH2]C(=O)Nc1nc(C#N)cs1 + hydrogen atom ([H]),409.7
N-H,CC(=O)[N]c1nc(C#N)cs1 + hydrogen atom ([H]),412.7
C-H,CC(=O)Nc1nc(C#N)[c]s1 + hydrogen atom ([H]),501.1

### CC(=O)Nc1nc(C(C)=O)cs1

bond,radicals formed,enthalpy of homolysis (kJ/mol)
C-C,methyl radical ([CH3]) + CC(=O)c1csc(N[C]=O)n1,381.4
C-N,acetyl radical (C[C]=O) + CC(=O)c1csc([NH])n1,343.1
C-N,CC([NH])=O + CC(=O)c1cs[c]n1,473.0
C-C,CC(=O)Nc1n[c]cs1 + acetyl radical (C[C]=O),423.3
C-C,CC(=O)Nc1nc([C]=O)cs1 + methyl radical ([CH3]),366.4
C-H,[CH2]C(=O)Nc1nc(C(C)=O)cs1 + hydrogen atom ([H]),409.3
N-H,CC(=O)[N]c1nc(C(C)=O)cs1 + hydrogen atom ([H]),401.3
C-H,[CH2]C(=O)c1csc(NC(C)=O)n1 + hydrogen atom ([H]),400.5
C-H,CC(=O)Nc1nc(C(C)=O)[c]s1 + hydrogen atom ([H]),501.8

### CC(=O)Nc1nc(C)cs1

bond,radicals formed,enthalpy of homolysis (kJ/mol)
C-C,methyl radical ([CH3]) + Cc1csc(N[C]=O)n1,378.4
C-N,acetyl radical (C[C]=O) + Cc1csc([NH])n1,335.9
C-N,CC([NH])=O + Cc1cs[c]n1,470.1
C-C,CC(=O)Nc1n[c]cs1 + methyl radical ([CH3]),448.0
C-H,[CH2]C(=O)Nc1nc(C)cs1 + hydrogen atom ([H]),409.0
N-H,CC(=O)[N]c1nc(C)cs1 + hydrogen atom ([H]),394.5
C-H,[CH2]c1csc(NC(C)=O)n1 + hydrogen atom ([H]),377.5
C-H,CC(=O)Nc1nc(C)[c]s1 + hydrogen atom ([H]),495.2

### CC(=O)Nc1nc(C2CC2)cs1

bond,radicals formed,enthalpy of homolysis (kJ/mol)
C-C,methyl radical ([CH3]) + O=[C]Nc1nc(C2CC2)cs1,378.3
C-N,acetyl radical (C[C]=O) + [NH]c1nc(C2CC2)cs1,332.3
C-N,CC([NH])=O + [c]1nc(C2CC2)cs1,469.7
C-C,CC(=O)Nc1n[c]cs1 + [CH]1CC1,489.1
C-H,[CH2]C(=O)Nc1nc(C2CC2)cs1 + hydrogen atom ([H]),408.7
N-H,CC(=O)[N]c1nc(C2CC2)cs1 + hydrogen atom ([H]),388.4
C-H,CC(=O)Nc1nc([C]2CC2)cs1 + hydrogen atom ([H]),419.0
C-H,CC(=O)Nc1nc(C2[CH]C2)cs1 + hydrogen atom ([H]),460.3
C-H,CC(=O)Nc1nc(C2CC2)[c]s1 + hydrogen atom ([H]),496.3